Bond strengths, calculated (isolated molecules, 298.15 K, ±0.5 kcal/mol):

**Cc1cccc(C(=O)O)c1**

bond	radicals formed	bond dissociation enthalpy (kcal/mol)
C-H	[CH2]c1cccc(C(=O)O)c1 + hydrogen atom, [H]	90.0
C-C	methyl radical, [CH3] + O=C(O)c1c[c]ccc1	103.7
C-C	Cc1c[c]ccc1 + O=[C]O	106.8
O-H	Cc1cccc(C([O])=O)c1 + hydrogen atom, [H]	109.3
C-O	Cc1cccc([C]=O)c1 + hydroxyl radical, [OH]	109.4
C-H	Cc1[c]ccc(C(=O)O)c1 + hydrogen atom, [H]	112.7
C-H	Cc1c[c]cc(C(=O)O)c1 + hydrogen atom, [H]	112.9
C-H	Cc1[c]c(C(=O)O)ccc1 + hydrogen atom, [H]	113.7
C-H	Cc1cc[c]c(C(=O)O)c1 + hydrogen atom, [H]	114.1

**Cc1cccc(C(F)(F)F)c1**

bond	radicals formed	bond dissociation enthalpy (kcal/mol)
C-H	[CH2]c1cccc(C(F)(F)F)c1 + hydrogen atom, [H]	89.9
C-C	methyl radical, [CH3] + FC(F)(F)c1c[c]ccc1	104.0
C-C	Cc1c[c]ccc1 + F[C](F)F	110.6
C-H	Cc1[c]ccc(C(F)(F)F)c1 + hydrogen atom, [H]	112.8
C-H	Cc1c[c]cc(C(F)(F)F)c1 + hydrogen atom, [H]	113.1
C-H	Cc1[c]c(C(F)(F)F)ccc1 + hydrogen atom, [H]	114.0
C-H	Cc1cc[c]c(C(F)(F)F)c1 + hydrogen atom, [H]	114.4
C-F	Cc1cccc([C](F)F)c1 + fluorine atom, [F]	119.4

**Cc1cccc(C(N)=O)c1**

bond	radicals formed	bond dissociation enthalpy (kcal/mol)
C-H	[CH2]c1cccc(C(N)=O)c1 + hydrogen atom, [H]	89.9
C-N	Cc1cccc([C]=O)c1 + amino radical, [NH2]	97.8
C-C	Cc1c[c]ccc1 + N[C]=O	100.5
C-C	methyl radical, [CH3] + NC(=O)c1c[c]ccc1	103.5
N-H	Cc1cccc(C([NH])=O)c1 + hydrogen atom, [H]	110.4
C-H	Cc1[c]c(C(N)=O)ccc1 + hydrogen atom, [H]	110.7
C-H	Cc1cc[c]c(C(N)=O)c1 + hydrogen atom, [H]	111.1
C-H	Cc1c[c]cc(C(N)=O)c1 + hydrogen atom, [H]	112.7
C-H	Cc1[c]ccc(C(N)=O)c1 + hydrogen atom, [H]	112.7

**Cc1cccc(C2CC2)c1**

bond	radicals formed	bond dissociation enthalpy (kcal/mol)
C-H	[CH2]c1cccc(C2CC2)c1 + hydrogen atom, [H]	89.5
C-H	Cc1cccc([C]2CC2)c1 + hydrogen atom, [H]	97.5
C-C	methyl radical, [CH3] + [c]1cccc(C2CC2)c1	102.9
C-H	Cc1cccc(C2[CH]C2)c1 + hydrogen atom, [H]	108.1
C-H	Cc1[c]c(C2CC2)ccc1 + hydrogen atom, [H]	111.9
C-C	Cc1c[c]ccc1 + [CH]1CC1	112.3
C-H	Cc1c[c]cc(C2CC2)c1 + hydrogen atom, [H]	112.3
C-H	Cc1cc[c]c(C2CC2)c1 + hydrogen atom, [H]	112.3
C-H	Cc1[c]ccc(C2CC2)c1 + hydrogen atom, [H]	112.9

**Cc1cccc(C2CCC2)c1**

bond	radicals formed	bond dissociation enthalpy (kcal/mol)
C-H	Cc1cccc([C]2CCC2)c1 + hydrogen atom, [H]	86.0
C-H	[CH2]c1cccc(C2CCC2)c1 + hydrogen atom, [H]	89.5
C-H	Cc1cccc(C2C[CH]C2)c1 + hydrogen atom, [H]	100.1
C-H	Cc1cccc(C2[CH]CC2)c1 + hydrogen atom, [H]	100.3
C-C	methyl radical, [CH3] + [c]1cccc(C2CCC2)c1	102.9
C-C	Cc1c[c]ccc1 + [CH]1CCC1	103.5
C-H	Cc1[c]c(C2CCC2)ccc1 + hydrogen atom, [H]	111.9
C-H	Cc1c[c]cc(C2CCC2)c1 + hydrogen atom, [H]	112.3
C-H	Cc1cc[c]c(C2CCC2)c1 + hydrogen atom, [H]	112.3
C-H	Cc1[c]ccc(C2CCC2)c1 + hydrogen atom, [H]	112.8

**Cc1cccc(CC#N)c1**

bond	radicals formed	bond dissociation enthalpy (kcal/mol)
C-H	Cc1cccc([CH]C#N)c1 + hydrogen atom, [H]	81.6
C-H	[CH2]c1cccc(CC#N)c1 + hydrogen atom, [H]	89.8
C-C	Cc1c[c]ccc1 + [CH2]C#N	94.7
C-C	methyl radical, [CH3] + N#CCc1c[c]ccc1	103.0
C-C	[CH2]c1cccc(C)c1 + [C]#N	107.2
C-H	Cc1c[c]cc(CC#N)c1 + hydrogen atom, [H]	112.8
C-H	Cc1[c]c(CC#N)ccc1 + hydrogen atom, [H]	112.9
C-H	Cc1[c]ccc(CC#N)c1 + hydrogen atom, [H]	113.0
C-H	Cc1cc[c]c(CC#N)c1 + hydrogen atom, [H]	113.4